# Geometry (calculated, isolated molecules, Å, at the energy minimum)

15
C5H6O2S2
C 0.907 -1.784 0.923
O -0.455 -0.192 2.449
H -0.476 1.754 -3.128
S 0.293 2.753 -1.042
C -0.334 1.545 -2.082
S -0.525 -0.774 1.142
H 0.489 2.062 1.301
H 1.791 -1.201 1.162
C 0.200 1.732 0.318
H 0.934 -2.142 -0.103
H -1.044 -0.491 -1.856
O -1.664 -1.543 0.739
H 0.796 -2.617 1.614
C -0.300 0.508 -0.028
C -0.614 0.391 -1.410
SMILES: CS(=O)(=O)c1ccsc1

25
C11H10O2S2
H 2.027 -3.065 1.863
H -1.002 -2.774 -0.684
S 1.231 -2.043 -0.766
C 1.093 -1.367 0.852
C 1.569 -2.092 1.910
C -0.097 2.403 -1.524
C -1.443 1.297 0.636
O 1.710 -3.386 -0.616
H 0.241 0.900 3.159
H -0.853 -1.105 -1.340
H 1.543 1.137 -0.959
C 0.511 -0.111 1.235
H -3.084 2.552 0.067
C -0.438 -2.110 -1.332
C -0.136 0.887 0.356
C 0.535 1.451 -0.732
H -0.388 -2.510 -2.343
H -1.886 3.541 -1.862
H 0.433 2.834 -2.361
C -1.399 2.803 -1.242
C 0.584 0.049 2.594
C -2.071 2.248 -0.158
H -1.967 0.854 1.473
O 1.945 -1.126 -1.604
S 1.343 -1.267 3.379
SMILES: CS(=O)(=O)c1cscc1-c1ccccc1

16
C6H5NO2S2
S -1.126 -1.014 0.367
S 2.009 -0.132 -2.348
H -0.590 0.444 2.136
O -2.337 -0.306 0.090
H 1.845 2.272 -1.949
C 1.433 1.319 -1.664
N -0.689 2.964 0.625
H 0.898 -2.153 -1.510
O -1.044 -2.431 0.179
H 0.328 -1.104 2.215
H -1.405 -1.055 2.656
C -0.203 2.128 -0.011
C 0.933 -1.080 -1.425
C 0.147 -0.306 -0.622
C 0.433 1.089 -0.756
C -0.631 -0.635 2.016
SMILES: CS(=O)(=O)c1cscc1C#N

18
C6H6O4S2
O 0.685 1.818 -1.058
C -2.063 0.827 1.001
S 1.346 -1.153 0.171
C -0.158 1.893 -0.202
O 1.401 -2.512 0.627
O 2.267 -0.186 0.679
C -0.811 0.743 0.453
O -0.649 3.067 0.239
C 1.446 -1.176 -1.587
S -2.608 -0.675 1.593
H 1.298 -0.168 -1.958
H 2.449 -1.534 -1.809
C -0.289 -0.589 0.536
H -0.195 3.753 -0.266
H -2.680 1.707 1.065
C -1.160 -1.453 1.136
H 0.702 -1.871 -1.967
H -0.980 -2.493 1.349
SMILES: CS(=O)(=O)c1cscc1C(=O)O